Calculated reaction enthalpies from bond strengths (isolated molecules, 298.15 K, bond dissociation enthalpies in kJ/mol, machine-learned potential, ±2 kJ/mol):

COC1CCC(=O)O1 + ClCl → Cl + O=C1CCC(OCCl)O1; broken H-C in COC1CCC(=O)O1 411.8, Cl-Cl in ClCl 242.0; formed H-Cl in Cl 431.1, C-Cl in O=C1CCC(OCCl)O1 352.7; ΔH 653.8 - 783.8 = -130.0 kJ/mol

CSC1CC(F)C(=O)O1 + C → CSC + O=C1OCCC1F; broken S-C in CSC1CC(F)C(=O)O1 304.2, C-H in C 438.0; formed S-C in CSC 304.5, C-H in O=C1OCCC1F 408.9; ΔH 742.2 - 713.4 = 28.8 kJ/mol

CSC1CC(F)OC1=O + Cl → CCl + O=C1OC(F)CC1S; broken C-S in CSC1CC(F)OC1=O 319.4, Cl-H in Cl 431.1; formed C-Cl in CCl 349.7, S-H in O=C1OC(F)CC1S 372.7; ΔH 750.5 - 722.4 = 28.1 kJ/mol